Heats of reaction, calculated (gas phase, 298.15 K, ±2 to 4 kJ/mol):

reaction: type, reaction enthalpy (kJ/mol)
- C=CSC(C(C)Br)C1CO1 ⇌ C=CSC(C=C)C1CO1 + hydrogen bromide (Br): reverse of the addition of hydrogen bromide to the C=C bond, 77.6
- C=CC(SC(Br)CBr)C1CO1 ⇌ C=CSC(C=C)C1CO1 + bromine (BrBr): reverse of the addition of bromine to the C=C bond, 112.5
- C=CSC(CCBr)C1CO1 ⇌ C=CSC(C=C)C1CO1 + hydrogen bromide (Br): reverse of the addition of hydrogen bromide to the C=C bond, 75.2
- C=CSC(C=C)C(O)CO ⇌ C=CSC(C=C)C1CO1 + water (O): reverse of the opening of the epoxide with water, 100.0
- C=CSC(C1CC=CCC1)C1CO1 ⇌ C=CSC(C=C)C1CO1 + 1,3-butadiene (C=CC=C): reverse of the Diels-Alder reaction with 1,3-butadiene, 163.9
- C=CSC(CC)C1CO1 ⇌ C=CSC(C=C)C1CO1 + hydrogen ([H][H]): reverse of the hydrogenation of the C=C bond, 127.1
- C=CSC(C=C)C1OC1Cl + hydrogen chloride (Cl) ⇌ C=CSC(C=C)C1CO1 + chlorine (ClCl): reverse of the chlorination of a saturated carbon, 127.0
- C=CSC(C(Br)CBr)C1CO1 ⇌ C=CSC(C=C)C1CO1 + bromine (BrBr): reverse of the addition of bromine to the C=C bond, 112.9
- CC(=O)OC#CCc1ccc(Cl)c([N+](=O)[O-])c1 + water (O) ⇌ CC(=O)OC#CCc1ccc(Cl)cc1 + nitric acid (O[N+](=O)[O-]): reverse of the nitration of the aromatic ring with nitric acid, 99.8
- CC(=O)OC#CC(Cl)c1ccc(Cl)cc1 + hydrogen chloride (Cl) ⇌ CC(=O)OC#CCc1ccc(Cl)cc1 + chlorine (ClCl): reverse of the chlorination of a saturated carbon, 105.7
- CC(=O)OC=CCc1ccc(Cl)cc1 ⇌ CC(=O)OC#CCc1ccc(Cl)cc1 + hydrogen ([H][H]): reverse of the hydrogenation of the C#C bond to C=C, 223.4
- CC(=O)OC#CCc1ccc(Cl)cc1Cl + hydrogen chloride (Cl) ⇌ CC(=O)OC#CCc1ccc(Cl)cc1 + chlorine (ClCl): reverse of the chlorination of the aromatic ring, 124.5
- CC#COC(C)=O + Cc1ccc(Cl)cc1 ⇌ CC(=O)OC#CCc1ccc(Cl)cc1 + methane (C): reverse of the exchange of groups with methane, -9.9
- CC(=O)OC#CCc1ccc(Cl)cc1[N+](=O)[O-] + water (O) ⇌ CC(=O)OC#CCc1ccc(Cl)cc1 + nitric acid (O[N+](=O)[O-]): reverse of the nitration of the aromatic ring with nitric acid, 114.7
- ethane (CC) + O=COC#CCc1ccc(Cl)cc1 ⇌ CC(=O)OC#CCc1ccc(Cl)cc1 + methane (C): reverse of the exchange of groups with methane, -51.7
- acetic acid (CC(=O)O) + OC#CCc1ccc(Cl)cc1 ⇌ CC(=O)OC#CCc1ccc(Cl)cc1 + water (O): reverse of the hydrolysis of the C(=O)-O bond, 3.8
- C=C(O)CC(C)CCl ⇌ C=C(C)CC(=C)O + hydrogen chloride (Cl): reverse of the addition of hydrogen chloride to the C=C bond, 54.7
- C=C(C)CC(C)O ⇌ C=C(C)CC(=C)O + hydrogen ([H][H]): reverse of the hydrogenation of the C=C bond, 109.6
- C=C(O)CC(=C)CCl + hydrogen chloride (Cl) ⇌ C=C(C)CC(=C)O + chlorine (ClCl): reverse of the chlorination of a saturated carbon, 114.3
- C=CCC(=C)O + ethane (CC) ⇌ C=C(C)CC(=C)O + methane (C): reverse of the exchange of groups with methane, -28.6
- C=C(O)CC1(C)CC=CCC1 ⇌ C=C(C)CC(=C)O + 1,3-butadiene (C=CC=C): reverse of the Diels-Alder reaction with 1,3-butadiene, 157.3
- C=C(O)CC(C)CO ⇌ C=C(C)CC(=C)O + water (O): reverse of the addition of water to the C=C bond, 31.1
- C=C(O)CC(C)(C)Br ⇌ C=C(C)CC(=C)O + hydrogen bromide (Br): reverse of the addition of hydrogen bromide to the C=C bond, 76.9
- C=C(O)CC(C)(Br)CBr ⇌ C=C(C)CC(=C)O + bromine (BrBr): reverse of the addition of bromine to the C=C bond, 118.5
- CCC(C)CN(C)C(=O)CNC(C)=O ⇌ CC(=O)NCC(=O)N(C)CC1CCC1 + hydrogen ([H][H]): reverse of the opening of the four-membered ring with hydrogen, 147.0
- ethane (CC) + CN(CC1CCC1)C(=O)CNC=O ⇌ CC(=O)NCC(=O)N(C)CC1CCC1 + methane (C): reverse of the exchange of groups with methane, -37.9
- CC(=O)NC(Cl)C(=O)N(C)CC1CCC1 + hydrogen chloride (Cl) ⇌ CC(=O)NCC(=O)N(C)CC1CCC1 + chlorine (ClCl): reverse of the chlorination of a saturated carbon, 121.9
- CCCCCN(C)C(=O)CNC(C)=O ⇌ CC(=O)NCC(=O)N(C)CC1CCC1 + hydrogen ([H][H]): reverse of the opening of the four-membered ring with hydrogen, 138.5
- CC(=O)NCC(=O)N(C)CC1(Cl)CCC1 + hydrogen chloride (Cl) ⇌ CC(=O)NCC(=O)N(C)CC1CCC1 + chlorine (ClCl): reverse of the chlorination of a saturated carbon, 137.9
- CCNC(C)=O + CN(C=O)CC1CCC1 ⇌ CC(=O)NCC(=O)N(C)CC1CCC1 + methane (C): reverse of the exchange of groups with methane, -35.7
- CC(=O)NCC(=O)O + CNCC1CCC1 ⇌ CC(=O)NCC(=O)N(C)CC1CCC1 + water (O): reverse of the hydrolysis of the C(=O)-N bond, -35.5
- acetic acid (CC(=O)O) + CN(CC1CCC1)C(=O)CN ⇌ CC(=O)NCC(=O)N(C)CC1CCC1 + water (O): reverse of the hydrolysis of the C(=O)-N bond, -31.9
- C=C=CC(Cl)C1CO1 + hydrogen chloride (Cl) ⇌ C=C=CCC1CO1 + chlorine (ClCl): reverse of the chlorination of a saturated carbon, 121.1
- CC(Cl)=CCC1CO1 ⇌ C=C=CCC1CO1 + hydrogen chloride (Cl): reverse of the addition of hydrogen chloride to the C=C bond, 121.5
- C=CC(Br)CC1CO1 ⇌ C=C=CCC1CO1 + hydrogen bromide (Br): reverse of the addition of hydrogen bromide to the C=C bond, 116.6
- C=C1CC=CCC1CC1CO1 ⇌ C=C=CCC1CO1 + 1,3-butadiene (C=CC=C): reverse of the Diels-Alder reaction with 1,3-butadiene, 215.3
- C=CCCC1CO1 ⇌ C=C=CCC1CO1 + hydrogen ([H][H]): reverse of the hydrogenation of the C=C bond, 163.8
- C=C=CCC(O)CO ⇌ C=C=CCC1CO1 + water (O): reverse of the opening of the epoxide with water, 97.9
- OCC=CCC1CO1 ⇌ C=C=CCC1CO1 + water (O): reverse of the addition of water to the C=C bond, 78.8
- BrCC=CCC1CO1 ⇌ C=C=CCC1CO1 + hydrogen bromide (Br): reverse of the addition of hydrogen bromide to the C=C bond, 115.0
- O=C(CCl)NC(O)C(=O)OCc1ccccc1 + hydrogen chloride (Cl) ⇌ CC(=O)NC(O)C(=O)OCc1ccccc1 + chlorine (ClCl): reverse of the chlorination of a saturated carbon, 100.8
- CC(=O)NC(O)C(=O)OCc1cccc([N+](=O)[O-])c1 + water (O) ⇌ CC(=O)NC(O)C(=O)OCc1ccccc1 + nitric acid (O[N+](=O)[O-]): reverse of the nitration of the aromatic ring with nitric acid, 126.2
- CC(=O)NC(=O)C(=O)OCc1ccccc1 + hydrogen ([H][H]) ⇌ CC(=O)NC(O)C(=O)OCc1ccccc1: reverse of the loss of hydrogen from the alcohol, -49.3
- CC(=O)NC(O)C(=O)O + benzyl alcohol (OCc1ccccc1) ⇌ CC(=O)NC(O)C(=O)OCc1ccccc1 + water (O): reverse of the hydrolysis of the C(=O)-O bond, -6.2
- ethane (CC) + O=CNC(O)C(=O)OCc1ccccc1 ⇌ CC(=O)NC(O)C(=O)OCc1ccccc1 + methane (C): reverse of the exchange of groups with methane, -45.3
- acetic acid (CC(=O)O) + NC(O)C(=O)OCc1ccccc1 ⇌ CC(=O)NC(O)C(=O)OCc1ccccc1 + water (O): reverse of the hydrolysis of the C(=O)-N bond, -14.9
- CC(=O)NC(O)C(=O)OCc1ccc(Cl)cc1 + hydrogen chloride (Cl) ⇌ CC(=O)NC(O)C(=O)OCc1ccccc1 + chlorine (ClCl): reverse of the chlorination of the aromatic ring, 118.2
- CC(=O)NC(O)C(=O)OC(Cl)c1ccccc1 + hydrogen chloride (Cl) ⇌ CC(=O)NC(O)C(=O)OCc1ccccc1 + chlorine (ClCl): reverse of the chlorination of a saturated carbon, 110.4
- ethane (CC) + N#CN1CCN(OC=O)CC1 ⇌ CC(=O)ON1CCN(C#N)CC1 + methane (C): reverse of the exchange of groups with methane, -42.9
- CC(=O)ON1CCN(C#N)CC1Cl + hydrogen chloride (Cl) ⇌ CC(=O)ON1CCN(C#N)CC1 + chlorine (ClCl): reverse of the chlorination of a saturated carbon, 120.2
- CC(=O)ON1CCN(C(N)=O)CC1 ⇌ CC(=O)ON1CCN(C#N)CC1 + water (O): reverse of the addition of water to the C≡N bond, 125.4
- CC(=O)ON1CCN(C#N)C(Cl)C1 + hydrogen chloride (Cl) ⇌ CC(=O)ON1CCN(C#N)CC1 + chlorine (ClCl): reverse of the chlorination of a saturated carbon, 122.1
- CCc1cncc([N+](=O)[O-])c1C(N)=O + water (O) ⇌ CCc1cnccc1C(N)=O + nitric acid (O[N+](=O)[O-]): reverse of the nitration of the aromatic ring with nitric acid, 104.0
- CCc1c(C(N)=O)ccnc1[N+](=O)[O-] + water (O) ⇌ CCc1cnccc1C(N)=O + nitric acid (O[N+](=O)[O-]): reverse of the nitration of the aromatic ring with nitric acid, 109.9
- CCc1cncc(Cl)c1C(N)=O + hydrogen chloride (Cl) ⇌ CCc1cnccc1C(N)=O + chlorine (ClCl): reverse of the chlorination of the aromatic ring, 113.7
- NC(=O)c1ccncc1CCCl + hydrogen chloride (Cl) ⇌ CCc1cnccc1C(N)=O + chlorine (ClCl): reverse of the chlorination of a saturated carbon, 122.0
- CC(Cl)c1cnccc1C(N)=O + hydrogen chloride (Cl) ⇌ CCc1cnccc1C(N)=O + chlorine (ClCl): reverse of the chlorination of a saturated carbon, 122.8
- CCc1cnccc1C(=O)O + ammonia (N) ⇌ CCc1cnccc1C(N)=O + water (O): reverse of the hydrolysis of the C(=O)-N bond, -5.0
- CCc1cnc(Cl)cc1C(N)=O + hydrogen chloride (Cl) ⇌ CCc1cnccc1C(N)=O + chlorine (ClCl): reverse of the chlorination of the aromatic ring, 127.6
- ethane (CC) + Cc1cnccc1C(N)=O ⇌ CCc1cnccc1C(N)=O + methane (C): reverse of the exchange of groups with methane, -11.1